Reaction energies, computed (gas phase, 298.15 K, from a machine-learned potential, ±3 kJ/mol)

| reaction | type | heat of reaction (kJ/mol) |
| --- | --- | --- |
| CCC1CCCC1C(=O)O + methylamine (CN) ⇌ CCC1CCCC1C(=O)NC + water (O) | condensation of the acid with methylamine | -27 |
| CCC1CCCC1C(C)=O + methane (C) ⇌ acetaldehyde (CC=O) + CCC1CCCC1C | exchange of groups with methane | 41 |
| CCC1CCCC1C(C)C + chlorine (ClCl) ⇌ CC(C)C1CCCC1C(C)Cl + hydrogen chloride (Cl) | chlorination of a saturated carbon | -135 |
| CCC1CCCC1C(F)(F)F + methane (C) ⇌ ethane (CC) + CC1CCCC1C(F)(F)F | exchange of groups with methane | 13 |
| CCC1CCCC1C(N)=O + water (O) ⇌ CCC1CCCC1C(=O)O + ammonia (N) | hydrolysis of the C(=O)-N bond | 2 |
| CCC1CCCC1C=O + hydrogen peroxide (OO) ⇌ CCC1CCCC1C(=O)O + water (O) | oxidation of the C(=O)-H group with hydrogen peroxide | -372 |